## Bond strengths, calculated (isolated molecules, 298.15 K, ±3 kJ/mol)

### CC(=O)c1c[nH]nn1

bond,radicals formed,bond dissociation enthalpy (kJ/mol)
C-H,CC(=O)c1[c][nH]nn1 + [H],513
N-H,CC(=O)C1=C[N]N=N1 + [H],460
C-C,C[C]=O + [c]1c[nH]nn1,445
C-H,[CH2]C(=O)c1c[nH]nn1 + [H],401
C-C,[CH3] + O=[C]c1c[nH]nn1,372

### CC(=O)c1cc(B(O)O)c(CC(C)(C)C)cc1SCF

bond,radicals formed,bond dissociation enthalpy (kJ/mol)
B-O,CC(=O)c1cc([B]O)c(CC(C)(C)C)cc1SCF + [OH],605
C-B,CC(=O)c1c[c]c(CC(C)(C)C)cc1SCF + O[B]O,479
C-H,CC(=O)c1cc(B(O)O)c(CC(C)(C)C)[c]c1SCF + [H],463
O-H,CC(=O)c1cc(B([O])O)c(CC(C)(C)C)cc1SCF + [H],463
C-H,CC(=O)c1[c]c(B(O)O)c(CC(C)(C)C)cc1SCF + [H],455
C-F,[CH2]Sc1cc(CC(C)(C)C)c(B(O)O)cc1C(C)=O + [F],438
C-H,[CH2]C(C)(C)Cc1cc(SCF)c(C(C)=O)cc1B(O)O + [H],429
C-C,CC(=O)c1cc(B(O)O)[c]cc1SCF + [CH2]C(C)(C)C,426
C-H,CC(=O)c1cc(B(O)O)c(CC(C)(C)C)cc1S[CH]F + [H],402
C-C,C[C]=O + CC(C)(C)Cc1cc(SCF)[c]cc1B(O)O,400
C-H,[CH2]C(=O)c1cc(B(O)O)c(CC(C)(C)C)cc1SCF + [H],398
C-H,CC(=O)c1cc(B(O)O)c([CH]C(C)(C)C)cc1SCF + [H],388
C-C,C[C](C)Cc1cc(SCF)c(C(C)=O)cc1B(O)O + [CH3],363
C-C,[CH3] + CC(C)(C)Cc1cc(SCF)c([C]=O)cc1B(O)O,347
C-S,CC(=O)c1[c]cc(CC(C)(C)C)c(B(O)O)c1 + FC[S],343
C-C,[CH2]c1cc(SCF)c(C(C)=O)cc1B(O)O + C[C](C)C,311
C-S,CC(=O)c1cc(B(O)O)c(CC(C)(C)C)cc1[S] + [CH2]F,287

### CC(=O)c1cc(Br)ccc1CO

bond,radicals formed,bond dissociation enthalpy (kJ/mol)
C-H,CC(=O)c1cc(Br)[c]cc1CO + [H],477
C-H,CC(=O)c1cc(Br)c[c]c1CO + [H],473
C-H,CC(=O)c1[c]c(Br)ccc1CO + [H],471
O-H,CC(=O)c1cc(Br)ccc1C[O] + [H],445
C-C,CC(=O)c1[c]ccc(Br)c1 + [CH2]O,416
C-C,C[C]=O + OCc1[c]cc(Br)cc1,410
C-H,[CH2]C(=O)c1cc(Br)ccc1CO + [H],401
C-C,[CH3] + O=[C]c1cc(Br)ccc1CO,358
C-O,[CH2]c1ccc(Br)cc1C(C)=O + [OH],351
C-Br,CC(=O)c1c[c]ccc1CO + [Br],343
C-H,CC(=O)c1cc(Br)ccc1[CH]O + [H],325

### CC(=O)c1cc(C#N)cc2cc(P(C)CP(C)C)ccc12

bond,radicals formed,bond dissociation enthalpy (kJ/mol)
C-C,CC(=O)c1c[c]cc2cc(P(C)CP(C)C)ccc12 + [C]#N,558
C-H,CC(=O)c1cc(C#N)[c]c2cc(P(C)CP(C)C)ccc12 + [H],481
C-H,CC(=O)c1[c]c(C#N)cc2cc(P(C)CP(C)C)ccc12 + [H],471
C-H,CC(=O)c1cc(C#N)cc2[c]c(P(C)CP(C)C)ccc12 + [H],470
C-H,CC(=O)c1cc(C#N)cc2cc(P(C)CP(C)C)[c]cc12 + [H],468
C-H,CC(=O)c1cc(C#N)cc2cc(P(C)CP(C)C)c[c]c12 + [H],467
C-H,[CH2]P(CP(C)C)c1ccc2c(C(C)=O)cc(C#N)cc2c1 + [H],409
C-H,[CH2]P(C)CP(C)c1ccc2c(C(C)=O)cc(C#N)cc2c1 + [H],407
C-H,[CH2]C(=O)c1cc(C#N)cc2cc(P(C)CP(C)C)ccc12 + [H],405
C-C,C[C]=O + CP(C)CP(C)c1ccc2[c]cc(C#N)cc2c1,398
C-H,CC(=O)c1cc(C#N)cc2cc(P(C)[CH]P(C)C)ccc12 + [H],391
C-P,CC(=O)c1cc(C#N)cc2c[c]ccc12 + C[P]CP(C)C,361
C-C,[CH3] + CP(C)CP(C)c1ccc2c([C]=O)cc(C#N)cc2c1,349
C-P,C[P]CP(C)c1ccc2c(C(C)=O)cc(C#N)cc2c1 + [CH3],310
C-P,CC(=O)c1cc(C#N)cc2cc([P]CP(C)C)ccc12 + [CH3],300
C-P,[CH2]P(C)c1ccc2c(C(C)=O)cc(C#N)cc2c1 + C[P]C,293
C-P,C[P]c1ccc2c(C(C)=O)cc(C#N)cc2c1 + [CH2]P(C)C,277